## Calculated isomers (gas phase, 298.15 K)

### C11H13NO (±0.02 eV)

isomer: enthalpy above the lowest of these (eV)
C=C(C)c1cccc(CC(N)=O)c1: 0.000
C=C(C)Cc1cccc(C(N)=O)c1: 0.034
C=Cc1cccc(CCC(N)=O)c1: 0.060
C=CCc1cccc(CC(N)=O)c1: 0.179
C=CCCc1cccc(C(N)=O)c1: 0.193
COCCc1cccc(CC#N)c1: 1.009

### C2H3ClN4O (±0.016 eV)

OCn1nnnc1Cl: 0.000
ClCOc1nnn[nH]1: 0.039
ONc1[nH]nnc1Cl: 1.121

### C13H16N4O3 (±0.013 eV)

CN[C@@H]1CC[C@]1(NO)NC(=O)c1cccc(OC#N)c1: 0.000
CN[C@@H]1CC[C@@]1(NO)NC(=O)c1cccc(OC#N)c1: 0.033

### C8H12F2N6O (±0.012 eV)

O=C(Nc1nnc[nH]1)[C@H]1NC[C@H](C(F)F)CN1: 0.000
O=C(Nc1nnc[nH]1)[C@H]1NC[C@@H](C(F)F)CN1: 0.135

### C10H17N3O2S (±0.03 eV)

C[C@@H]1CC[C@@]2(C(N)=O)CN[C@@H](/C=N\O)S[C@@H]12: 0.000
C=C[C@@]1(/C=N/O)CC[C@@](/C=N/O)(CN)CS1: 2.747

### C5H8BF2NO3 (±0.01 eV)

N[C@@]12C[C@@H]1[C@](F)(B(O)O)[C@H](F)O2: 0.000
N[C@@]12C[C@@H]1[C@@](F)(B(O)O)[C@@H](F)O2: 0.032
N[C@@]12C[C@@H]1[C@@](F)(B(O)O)[C@H](F)O2: 0.065
N[C@@]12C[C@@H]1[C@](F)(B(O)O)[C@@H](F)O2: 0.138

### C12H26N2O4Si (±0.013 eV)

CNCC[C@@](/C=N/O)(O[C@@H]1[C@H](O)[C@H]1OC)[Si](C)(C)C: 0.000
CNCC[C@@](/C=N/O)(O[C@H]1[C@@H](O)[C@@H]1OC)[Si](C)(C)C: 0.023
CNCC[C@@](/C=N/O)(O[C@@H]1[C@@H](O)[C@@H]1OC)[Si](C)(C)C: 0.048
CNCC[C@@](/C=N\O)(O[C@@H]1[C@H](O)[C@@H]1OC)[Si](C)(C)C: 0.099

### C9H11N5O2 (±0.03 eV)

O[C@@H](c1coc2c1CCCN2)n1ncnn1: 0.000
CO[C@@H]1Nc2c(nnc(C#N)c2NO)[C@H]1C: 1.100